**Computed isomers of C10H18S (gas phase, 298.15 K, ±0.9 kJ/mol)**

isomer	relative enthalpy (kJ/mol)
C1CC[C@H]2CCSC[C@H]2CC1	2
C1CC[C@H]2CCSC[C@@H]2CC1	0